Acidities (calculated, gas phase, 298.15 K, ±0.02 eV)

**CC(F)CC(=O)O**

ion formed	atom	deprotonation enthalpy (eV)
CC(F)CC(=O)[O-]	O	14.710
CC(F)[CH-]C(=O)O	C	15.558

**CSC(C)=NO**

ion formed	atom	deprotonation enthalpy (eV)
CSC(C)=N[O-]	O	15.594

**c1ccc2c(c1)NCS2**

ion formed	atom	deprotonation enthalpy (eV)
c1ccc2c(c1)[N-]CS2	N	15.356

**CC(C)CC(C)CCO**

ion formed	atom	deprotonation enthalpy (eV)
CC(C)CC(C)CC[O-]	O	16.163

**CC(=O)C(O)C=O**

ion formed	atom	deprotonation enthalpy (eV)
CC(=O)[C-](O)C=O	C	14.564
[CH2-]C(=O)C(O)C=O	C	15.095
CC(=O)C([O-])C=O	O	15.449

**C[Si](C)(C)C=NN**

ion formed	atom	deprotonation enthalpy (eV)
C[Si](C)(C)C=N[NH-]	N	15.787

**C#CC=CCC(F)(F)F**

ion formed	atom	deprotonation enthalpy (eV)
[C-]#CC=CCC(F)(F)F	C	15.876

**Sc1ccnc(S)c1**

ion formed	atom	deprotonation enthalpy (eV)
[S-]c1ccnc(S)c1	S	14.251
[S-]c1cc(S)ccn1	S	14.586